## Conformers, calculated (isolated molecules, atoms numbered as in the SMILES, hydrogens last, from a machine-learned potential, ±0.4 kJ/mol)

### O=C(Br)c1nc(/N=N/[C@@H]2CCC[C@H](/C=N/O)C2)cs1

conformer  shape                                                                                                                                              ΔE (kJ/mol)
1          O1-C2-C4-N5 179°; N5-C6-N7-N8 173°; N7-N8-C9-C10 -126°; C12-C13-C14-N15 120°; C14-N15-O16-H29 -180°; N8 on C9 equatorial; C14 on C13 equatorial    0.00
2          O1-C2-C4-N5 -179°; N5-C6-N7-N8 -169°; N7-N8-C9-C10 -113°; C12-C13-C14-N15 -121°; C14-N15-O16-H29 180°; N8 on C9 equatorial; C14 on C13 equatorial  0.46
3          O1-C2-C4-N5 -179°; N5-C6-N7-N8 -1°; N7-N8-C9-C10 -123°; C12-C13-C14-N15 120°; C14-N15-O16-H29 -180°; N8 on C9 equatorial; C14 on C13 equatorial    3.00
4          O1-C2-C4-N5 179°; N5-C6-N7-N8 -7°; N7-N8-C9-C10 -127°; C12-C13-C14-N15 119°; C14-N15-O16-H29 180°; N8 on C9 equatorial; C14 on C13 equatorial      3.23
5          O1-C2-C4-N5 180°; N5-C6-N7-N8 -2°; N7-N8-C9-C10 -123°; C12-C13-C14-N15 -121°; C14-N15-O16-H29 -180°; N8 on C9 equatorial; C14 on C13 equatorial    4.44

### O=C(Br)c1ncc(F)c2ncnnc12

conformer  shape             ΔE (kJ/mol)
1          O1-C2-C4-N5 127°  0.00
2          O1-C2-C4-N5 88°   0.65